**Deprotonation enthalpies of CC(C)CC(C)(C)S, calculated (isolated molecules, 298.15 K, machine-learned potential, ±0.02 eV)**

ion formed	atom	deprotonation enthalpy (eV)
CC(C)CC(C)(C)[S-]	S	15.200